Conformers of C=C[C@H]1CC[C@@H](C(C)=O)[C@H](O)N1 (computed, isolated molecules, atoms numbered as in the SMILES, hydrogens last, machine-learned potential, ±0.1 kcal/mol)

| conformer | shape | relative energy (kcal/mol) |
| --- | --- | --- |
| 1 | C1-C2-C3-C4 -142°; C5-C6-C7-C8 -136°; C6-C10-O11-H26 -178°; C2 on C3 axial; C7 on C6 equatorial; O11 on C10 equatorial | 0.00 |
| 2 | C1-C2-C3-C4 122°; C5-C6-C7-C8 -132°; C6-C10-O11-H26 -77°; C2 on C3 axial; C7 on C6 equatorial; O11 on C10 equatorial | 0.06 |
| 3 | C1-C2-C3-C4 119°; C5-C6-C7-C8 -54°; C6-C10-O11-H26 69°; C2 on C3 axial; C7 on C6 equatorial; O11 on C10 equatorial; hydrogen bond O11-H···O9 2.12 Å | 0.79 |
| 4 | C1-C2-C3-C4 17°; C5-C6-C7-C8 -51°; C6-C10-O11-H26 63°; C2 on C3 axial; C7 on C6 equatorial; O11 on C10 equatorial; hydrogen bond O11-H···O9 2.05 Å | 1.74 |